Isomers (computed, isolated molecules, 298.15 K, ±0.3 kcal/mol)

**C10H21BN2O2**

isomer: relative enthalpy (kcal/mol)
- C=CN(N)[C@H]1CCC[C@@H](B(O)O)[C@@H]1CC: 0.0
- C=CN(N)[C@H]1CCC[C@@H](B(O)O)[C@H]1CC: 1.5
- C=CN(N)[C@H]1CCC[C@H](B(O)O)[C@@H]1CC: 2.2
- C=CN(N)[C@H]1CCC[C@H](B(O)O)[C@H]1CC: 3.5

**C13H10ClNO3**

- CC(=O)c1c(/C=N/O)cc(Cl)c2cccc(O)c12: 0.0
- CC(=O)c1c(/C=N\O)cc(Cl)c2cccc(O)c12: 2.7

**C11H15N3OS**

- C(=N\[C@H]1OCC[C@H]2CNN[C@H]21)/c1ccsc1: 0.0
- C(=N/[C@H]1OCC[C@@H]2CNN[C@@H]21)/c1ccsc1: 0.6
- C(=N/[C@H]1OCC[C@H]2CNN[C@@H]21)/c1ccsc1: 4.1
- C(=N/[C@H]1OCC[C@H]2CNN[C@H]21)/c1ccsc1: 5.2

**C13H22ClNO**

- CC(C)[C@]12CCC[C@H]1CC[C@@H](Cl)[C@@H]2/C=N/O: 0.0
- CC(C)[C@]12CCC[C@H]1CC[C@@H](Cl)[C@@H]2/C=N\O: 0.2
- CC(C)[C@]12CCC[C@H]1CC[C@H](Cl)[C@@H]2/C=N/O: 1.4
- CC(C)[C@]12CCC[C@H]1CC[C@H](Cl)[C@@H]2/C=N\O: 2.3

**C8H13NO3**

- O=C(O)[C@H]1NC[C@H]2CCC[C@H]2O1: 0.0
- O=C(O)[C@H]1NC[C@@H]2CCC[C@H]2O1: 2.6
- O=C(O)[C@H]1NC[C@H]2CCC[C@@H]2O1: 3.3
- O=C(O)[C@H]1NC[C@@H]2CCC[C@@H]2O1: 3.9

**C11H9NO2**

- C#Cc1cccc(/C=C/C[N+](=O)[O-])c1: 0.0
- C#Cc1cccc(/C=C\C[N+](=O)[O-])c1: 1.3